## Computed isomers (isolated molecules, 298.15 K, from a machine-learned potential, ±1 kJ/mol)

### C9H18N4O2Si

| isomer | relative enthalpy (kJ/mol) |
| --- | --- |
| CN(CO[Si](C)(C)C)c1n[nH]cc1/C=N\O | 0.0 |
| CN(CO[Si](C)(C)C)c1n[nH]cc1/C=N/O | 5.2 |

### C8H12O3S

| isomer | relative enthalpy (kJ/mol) |
| --- | --- |
| C[S@](=O)[C@@H]1CCC=C[C@H]1C(=O)O | 0.0 |
| C[S@](=O)[C@H]1CCC=C[C@@H]1C(=O)O | 3.1 |
| C[S@](=O)[C@@H]1CCC=C[C@@H]1C(=O)O | 7.8 |
| C[S@](=O)[C@H]1CCC=C[C@H]1C(=O)O | 11.1 |